Heats of reaction (calculated, isolated molecules, 298.15 K, from a machine-learned potential, ±2 kJ/mol):

reaction                               ΔH (kJ/mol)  Gibbs energy of reaction (kJ/mol)
CCC1COC(O)C1 → CCC1C=COC1 + O          65.9         19.4
CCC1COC(O)C1 → CCC1COC(=O)C1 + [H][H]  14.5         -20.3